Computed reaction thermochemistry (isolated molecules, 298.15 K, ±0.9 kcal/mol)

reaction,ΔH (kcal/mol),ΔG (kcal/mol)
CC(=O)c1cccnc1C + ClCl (chlorine) = CC(=O)c1cccnc1CCl + Cl (hydrogen chloride),-26.1,-25.9
CC(=O)c1cccnc1C + O[N+](=O)[O-] (nitric acid) = CC(=O)c1c([N+](=O)[O-])ccnc1C + O (water),-24.9,-24.1
CC(=O)c1cccnc1C + [H][H] (hydrogen) = Cc1ncccc1C(C)O,-14.2,-5.7
CC(=O)c1cccnc1C + ClCl (chlorine) = Cc1ncccc1C(=O)CCl + Cl (hydrogen chloride),-24.4,-23.9
CC(=O)c1cccnc1C + O (water) = Cc1ncccc1C(C)(O)O,-3.0,8.7
CC(=O)c1cccnc1C + ClCl (chlorine) = CC(=O)c1c(Cl)ccnc1C + Cl (hydrogen chloride),-26.4,-26.9
CC(=O)c1cccnc1C + C#N (hydrogen cyanide) = Cc1ncccc1C(C)(O)C#N,-7.4,4.0
CC(=O)c1cccnc1C + CN (methylamine) = CN=C(C)c1cccnc1C + O (water),-0.2,0.6
C[Si](C)(C)c1c(Cl)cc(C(N)=NO)c(F)c1O + ClCl (chlorine) = C[Si](C)(CCl)c1c(Cl)cc(C(N)=NO)c(F)c1O + Cl (hydrogen chloride),-25.4,-24.3
C[Si](C)(C)c1c(Cl)cc(C(N)=NO)c(F)c1O + O[N+](=O)[O-] (nitric acid) = C[Si](C)(C)c1c(O)c(F)c(C(N)=NO)c([N+](=O)[O-])c1Cl + O (water),-19.8,-18.6
C[Si](C)(C)c1c(Cl)cc(C(N)=NO)c(F)c1O + [H][H] (hydrogen) = C[Si](C)(C)c1c(Cl)cc(C(N)NO)c(F)c1O,-5.4,2.9
C[Si](C)(C)c1c(Cl)cc(C(N)=NO)c(F)c1O + C (methane) = Cc1cc(Cl)c([Si](C)(C)C)c(O)c1F + NC=NO,5.1,2.1
C[Si](C)(C)c1c(Cl)cc(C(N)=NO)c(F)c1O + ClCl (chlorine) = C[Si](C)(C)c1c(O)c(F)c(C(N)=NO)c(Cl)c1Cl + Cl (hydrogen chloride),-23.5,-23.0
CS(=O)(=O)C1COC(Cc2ccccc2)C1 + O[N+](=O)[O-] (nitric acid) = CS(=O)(=O)C1COC(Cc2cccc([N+](=O)[O-])c2)C1 + O (water),-28.4,-27.2
CS(=O)(=O)C1COC(Cc2ccccc2)C1 + ClCl (chlorine) = CS(=O)(=O)C1COC(Cc2ccc(Cl)cc2)C1 + Cl (hydrogen chloride),-27.3,-27.2
CS(=O)(=O)C1COC(Cc2ccccc2)C1 + O[N+](=O)[O-] (nitric acid) = CS(=O)(=O)C1COC(Cc2ccc([N+](=O)[O-])cc2)C1 + O (water),-28.3,-27.4
CS(=O)(=O)C1COC(Cc2ccccc2)C1 + ClCl (chlorine) = CS(=O)(=O)C1COC(Cc2cccc(Cl)c2)C1 + Cl (hydrogen chloride),-29.5,-28.7
CS(=O)(=O)C1COC(Cc2ccccc2)C1 + ClCl (chlorine) = CS(=O)(=O)C1COC(Cc2ccccc2)C1Cl + Cl (hydrogen chloride),-28.2,-27.6
CS(=O)(=O)C1COC(Cc2ccccc2)C1 + C (methane) = CC1CC(S(C)(=O)=O)CO1 + Cc1ccccc1 (toluene),4.9,0.9
CS(=O)(=O)C1COC(Cc2ccccc2)C1 + ClCl (chlorine) = CS(=O)(=O)C1COC(C(Cl)c2ccccc2)C1 + Cl (hydrogen chloride),-27.4,-26.7